Conformers of CO[C@@]1(C(C)C)CCCC[C@@H]1C#N, calculated (gas phase, atoms numbered as in the SMILES, hydrogens last, machine-learned potential, ±0.1 kcal/mol):

| conformer | shape | energy above the lowest (kcal/mol) |
| --- | --- | --- |
| 1 | C1-O2-C3-C4 -62°; O2-C3-C4-C5 -61°; O2 on C3 axial; C4 on C3 equatorial; C12 on C11 axial | 0.00 |
| 2 | C1-O2-C3-C4 64°; O2-C3-C4-C5 41°; O2 on C3 axial; C4 on C3 equatorial; C12 on C11 axial | 0.98 |
| 3 | C1-O2-C3-C4 63°; O2-C3-C4-C5 164°; O2 on C3 axial; C4 on C3 equatorial; C12 on C11 axial | 1.38 |
| 4 | C1-O2-C3-C4 -175°; O2-C3-C4-C5 -59°; O2 on C3 equatorial; C4 on C3 axial; C12 on C11 equatorial | 3.13 |
| 5 | C1-O2-C3-C4 -73°; O2-C3-C4-C5 -30°; O2 on C3 equatorial; C4 on C3 axial; C12 on C11 equatorial | 4.26 |